Electron affinities of radicals (computed, gas phase, 298.15 K, ±0.03 eV):

radical	anion	electron affinity (eV)
C#Cc1cccc(C(=O)O[CH]C(C)=O)c1	C#Cc1cccc(C(=O)O[CH-]C(C)=O)c1	2.083
C#Cc1cccc(C(=O)OCC([CH2])=O)c1	C#Cc1cccc(C(=O)OCC([CH2-])=O)c1	2.220
[C]#Cc1cccc(C(=O)OCC)c1	[C-]#Cc1cccc(C(=O)OCC)c1	3.361
[C]#Cc1cccc(C(=O)OCC(F)(F)F)c1	[C-]#Cc1cccc(C(=O)OCC(F)(F)F)c1	3.504
[C]#Cc1cccc(C(=O)OCC(C)=O)c1	[C-]#Cc1cccc(C(=O)OCC(C)=O)c1	3.523